Electron affinities of radicals (calculated, gas phase, 298.15 K, ±0.6 kcal/mol):

radical,anion,electron affinity (kcal/mol)
CC(=O)[CH]OC(=O)c1cccc(N)c1,CC(=O)[CH-]OC(=O)c1cccc(N)c1,45.8
CC(=O)COC(=O)c1cccc([NH])c1,CC(=O)COC(=O)c1cccc([NH-])c1,49.0
[CH2]C(=O)COC(=O)c1cccc(N)c1,[CH2-]C(=O)COC(=O)c1cccc(N)c1,50.1
[CH2]C(=O)OC(N)NC(=O)c1ccccc1,[CH2-]C(=O)OC(N)NC(=O)c1ccccc1,51.3
[CH2]C(=O)CC(=O)C=CCN(C)C,[CH2-]C(=O)CC(=O)C=CCN(C)C,53.7
C#C[CH]C(=O)CC=O,C#C[CH-]C(=O)CC=O,58.5
CC(=O)[CH]C(=O)C=CCN(C)C,CC(=O)[CH-]C(=O)C=CCN(C)C,67.0
C#CCC(=O)[CH]C=O,C#CCC(=O)[CH-]C=O,70.2
CC(=O)OC(N)[N]C(=O)c1ccccc1,CC(=O)OC(N)[N-]C(=O)c1ccccc1,78.8
[C]#CCC(=O)CC=O,[C-]#CCC(=O)CC=O,82.1
[C]#Cc1ccnc(-c2ccccc2)c1,[C-]#Cc1ccnc(-c2ccccc2)c1,84.0